## Bond dissociation enthalpies (computed, isolated molecules, 298.15 K, ±1.9 kJ/mol)

### CCS(=O)(=O)NCOC

| bond | radicals formed | bond dissociation enthalpy (kJ/mol) |
| --- | --- | --- |
| C-S | [CH2]C (ethyl radical) + COCN[S](=O)=O | 316.4 |
| N-S | CC[S](=O)=O + COC[NH] | 317.7 |
| C-O | CCS(=O)(=O)NC[O] + [CH3] (methyl radical) | 352.2 |
| C-O | [CH2]NS(=O)(=O)CC + C[O] (methoxy radical) | 356.1 |
| C-N | CCS([NH])(=O)=O + [CH2]OC | 373.3 |
| C-C | [CH3] (methyl radical) + [CH2]S(=O)(=O)NCOC | 390.2 |
| C-H | CCS(=O)(=O)N[CH]OC + [H] (hydrogen atom) | 398.5 |
| C-H | [CH2]OCNS(=O)(=O)CC + [H] (hydrogen atom) | 406.3 |
| C-H | C[CH]S(=O)(=O)NCOC + [H] (hydrogen atom) | 419.2 |
| C-H | [CH2]CS(=O)(=O)NCOC + [H] (hydrogen atom) | 428.1 |
| N-H | CCS(=O)(=O)[N]COC + [H] (hydrogen atom) | 429.4 |

### O=C(CO)CC1CC1

| bond | radicals formed | bond dissociation enthalpy (kJ/mol) |
| --- | --- | --- |
| C-H | O=C([CH]O)CC1CC1 + [H] (hydrogen atom) | 338.3 |
| C-C | O=[C]CC1CC1 + [CH2]O | 344.4 |
| C-C | O=[C]CO + [CH2]C1CC1 | 349.7 |
| C-H | O=C([CH]C1CC1)CO + [H] (hydrogen atom) | 366.2 |
| C-O | [CH2]C(=O)CC1CC1 + [OH] (hydroxyl radical) | 378.1 |
| C-C | [CH2]C(=O)CO + [CH]1CC1 | 387.2 |
| C-H | O=C(CO)C[C]1CC1 + [H] (hydrogen atom) | 445.4 |
| O-H | [O]CC(=O)CC1CC1 + [H] (hydrogen atom) | 449.3 |
| C-H | O=C(CO)CC1[CH]C1 + [H] (hydrogen atom) | 455.4 |

### O=P(O)(O)OCCCl

| bond | radicals formed | bond dissociation enthalpy (kJ/mol) |
| --- | --- | --- |
| C-Cl | [CH2]COP(=O)(O)O + [Cl] (chlorine atom) | 356.2 |
| C-C | [CH2]OP(=O)(O)O + [CH2]Cl | 372.7 |
| C-O | [O]P(=O)(O)O + [CH2]CCl | 386.9 |
| C-H | O=P(O)(O)O[CH]CCl + [H] (hydrogen atom) | 405.6 |
| C-H | O=P(O)(O)OC[CH]Cl + [H] (hydrogen atom) | 415.4 |
| O-P | O=[P](O)O + [O]CCCl | 472.6 |
| O-H | [O]P(=O)(O)OCCCl + [H] (hydrogen atom) | 481.7 |
| O-P | O=[P](O)OCCCl + [OH] (hydroxyl radical) | 518.0 |

### NS(=O)(=O)CC=O

| bond | radicals formed | bond dissociation enthalpy (kJ/mol) |
| --- | --- | --- |
| C-S | N[S](=O)=O + [CH2]C=O | 271.0 |
| N-S | [NH2] (amino radical) + O=CC[S](=O)=O | 331.3 |
| C-C | [CH2]S(N)(=O)=O + [CH]=O (formyl radical) | 346.8 |
| C-H | NS(=O)(=O)C[C]=O + [H] (hydrogen atom) | 376.6 |
| C-H | NS(=O)(=O)[CH]C=O + [H] (hydrogen atom) | 405.0 |
| N-H | [NH]S(=O)(=O)CC=O + [H] (hydrogen atom) | 447.5 |